# Enthalpies of isomers (calculated, isolated molecules, 298.15 K, ±1 kJ/mol)

## C8H11F2N3O3S

isomer	relative enthalpy (kJ/mol)
CS(=O)(=O)[C@H]1CN(/C(F)=N/O)C[C@@H](F)[C@H]1C#N	3
CS(=O)(=O)[C@H]1CN(/C(F)=N/O)C[C@H](F)[C@@H]1C#N	0
CS(=O)(=O)[C@H]1CN(/C(F)=N/O)C[C@@H](F)[C@@H]1C#N	2
CS(=O)(=O)[C@H]1CN(/C(F)=N/O)C[C@H](F)[C@H]1C#N	1

## C8H10O2

isomer	relative enthalpy (kJ/mol)
C/C=C/C=C\C=C/C(=O)O	14
C/C=C/C=C\C=C\C(=O)O	6
C/C=C/C=C/C=C\C(=O)O	6
C/C=C/C=C/C=C/C(=O)O	0